A relaxed molecule: calculated positions (Å); atoms in the order of the SMILES, hydrogens last

C=C[C@@H](S/C=C\c1ccc(C)cc1)c1ccco1

Bonds of each atom but hydrogen, with their lengths:
C1: C2 1.332, H19 1.082, H20 1.080
C2: C1 1.332, C3 1.496, H21 1.083
C3: C2 1.496, S4 1.843, C14 1.484, H22 1.090
S4: C3 1.843, C5 1.746
C5: S4 1.746, C6 1.344, H23 1.084
C6: C5 1.344, C7 1.462, H24 1.084
C7: C6 1.462, C8 1.399, C13 1.400
C8: C7 1.399, C9 1.388, H25 1.083
C9: C8 1.388, C10 1.393, H26 1.083
C10: C9 1.393, C11 1.502, C12 1.395
C11: C10 1.502, H27 1.090, H28 1.088, H29 1.090
C12: C10 1.395, C13 1.389, H30 1.083
C13: C7 1.400, C12 1.389, H31 1.080
C14: C3 1.484, C15 1.356, O18 1.362
C15: C14 1.356, C16 1.432, H32 1.075
C16: C15 1.432, C17 1.354, H33 1.074
C17: C16 1.354, O18 1.361, H34 1.074
O18: C14 1.362, C17 1.361

Double bonds: C1=C2, C5=C6
Aromatic bonds: C7:C8, C7:C13, C8:C9, C9:C10, C10:C12, C12:C13, C14:C15, C14:O18, C15:C16, C16:C17, C17:O18

atom x y z
C1 -1.379 -0.289 -4.349
C2 -1.179 -1.150 -3.353
C3 0.052 -1.147 -2.503
S4 -0.344 -0.666 -0.769
C5 -0.867 0.976 -1.049
C6 -0.937 1.973 -0.151
C7 -0.591 1.967 1.269
C8 -0.294 3.186 1.887
C9 0.061 3.248 3.227
C10 0.118 2.095 4.007
C11 0.506 2.149 5.457
C12 -0.202 0.880 3.400
C13 -0.552 0.811 2.058
C14 0.717 -2.473 -2.447
C15 1.994 -2.874 -2.667
C16 2.014 -4.289 -2.446
C17 0.748 -4.632 -2.108
O18 -0.060 -3.537 -2.103
H19 -0.638 0.457 -4.604
H20 -2.283 -0.317 -4.940
H21 -1.923 -1.896 -3.101
H22 0.775 -0.425 -2.882
H23 -1.177 1.171 -2.069
H24 -1.271 2.928 -0.539
H25 -0.337 4.096 1.301
H26 0.293 4.206 3.675
H27 1.445 1.622 5.628
H28 0.633 3.177 5.790
H29 -0.252 1.679 6.083
H30 -0.189 -0.028 3.991
H31 -0.826 -0.146 1.639
H32 2.817 -2.241 -2.947
H33 2.854 -4.954 -2.528
H34 0.277 -5.563 -1.854